Distorted molecules, calculated positions (Å) and forces (eV/Å, ±0.009). Atoms in the order of the SMILES, hydrogens last

COC[C@](N)(O)C[N+](=O)[O-]

Energy above the relaxed shape: 0.150 eV

C1: at (-1.137, -2.703, 0.509); force (3.531, 0.568, 0.010)
O2: at (-0.957, -1.315, 0.318); force (0.058, 0.026, 0.000)
C3: at (0.404, -0.955, 0.292); force (0.005, 0.000, -0.001)
C4: at (0.482, 0.563, 0.210); force (0.016, 0.000, -0.022)
N5: at (1.850, 0.952, 0.355); force (-0.008, -0.005, 0.000)
O6: at (-0.317, 1.130, 1.234); force (-0.031, -0.005, 0.022)
C7: at (-0.052, 0.998, -1.160); force (0.029, 0.020, -0.025)
N8: at (-0.321, 2.463, -1.169); force (0.060, -0.004, 0.013)
O9: at (-1.479, 2.828, -1.247); force (-0.042, 0.015, -0.007)
O10: at (0.649, 3.207, -1.087); force (-0.017, -0.015, -0.003)
H11: at (-0.672, -3.272, -0.299); force (0.070, 0.010, 0.003)
H12: at (-2.121, -2.878, 0.514); force (-3.720, -0.638, 0.013)
H13: at (-0.707, -3.024, 1.462); force (0.066, 0.011, -0.020)
H14: at (0.908, -1.275, 1.212); force (-0.005, 0.003, -0.015)
H15: at (0.918, -1.407, -0.563); force (-0.010, 0.008, 0.018)
H16: at (1.958, 1.932, 0.126); force (0.002, 0.006, 0.001)
H17: at (2.128, 0.825, 1.320); force (0.002, 0.000, 0.003)
H18: at (-1.136, 0.621, 1.275); force (0.021, 0.009, -0.007)
H19: at (0.685, 0.808, -1.935); force (-0.018, -0.002, 0.017)
H20: at (-0.998, 0.513, -1.370); force (-0.011, -0.007, -0.001)

COC(=O)c1cccc(/C=C/[Si](C)(C)C)c1

Energy above the relaxed shape: 2.694 eV

C1: at (-3.325, 3.518, -3.907); force (4.109, 2.575, 1.440)
O2: at (-2.727, 2.292, -3.664); force (1.183, -4.260, 0.387)
C3: at (-1.932, 2.024, -2.559); force (-2.714, 9.460, 1.898)
O4: at (-1.784, 3.141, -1.818); force (0.380, -5.815, -2.470)
C5: at (-1.563, 0.688, -2.258); force (-0.234, -2.932, -2.911)
C6: at (-1.887, -0.417, -3.233); force (0.476, 4.022, 1.964)
C7: at (-1.338, -1.612, -2.924); force (-2.498, -2.399, -3.410)
C8: at (-0.653, -1.830, -1.770); force (2.291, -4.128, -0.174)
C9: at (-0.261, -0.825, -0.965); force (1.644, -1.074, 4.051)
C10: at (0.583, -1.195, 0.306); force (-0.662, 3.475, 0.415)
C11: at (0.867, -0.253, 1.357); force (-1.323, -2.573, -3.426)
Si12: at (1.891, -0.758, 2.774); force (-0.904, -1.325, 0.765)
C13: at (3.320, 0.340, 2.884); force (0.974, -0.925, 1.020)
C14: at (2.405, -2.563, 2.565); force (1.468, 0.821, 0.603)
C15: at (0.807, -0.552, 4.303); force (0.944, 0.120, 0.275)
C16: at (-0.752, 0.419, -1.184); force (-0.472, 3.236, 0.784)
H17: at (-2.432, 4.275, -3.931); force (-1.704, -0.870, -0.126)
H18: at (-3.739, 3.482, -4.867); force (-1.036, -0.190, -0.982)
H19: at (-3.902, 3.844, -3.069); force (-0.875, 0.032, 0.195)
H20: at (-2.488, -0.160, -4.111); force (0.347, -0.375, 0.397)
H21: at (-1.658, -2.424, -3.697); force (1.084, 0.992, 1.826)
H22: at (-0.200, -2.896, -1.579); force (-1.103, 2.081, -0.309)
H23: at (0.921, -2.234, 0.270); force (0.174, 0.447, 0.383)
H24: at (0.379, 0.735, 1.306); force (0.350, -0.502, -0.176)
H25: at (3.940, 0.100, 3.763); force (-0.255, 0.293, -0.228)
H26: at (2.945, 1.317, 2.937); force (-0.304, 1.606, 0.297)
H27: at (3.941, 0.274, 2.028); force (0.636, -0.091, -0.925)
H28: at (1.561, -3.231, 2.526); force (-0.106, -0.367, -0.235)
H29: at (3.070, -2.843, 3.416); force (-0.692, 0.110, -0.288)
H30: at (3.102, -2.636, 1.712); force (-0.676, -0.214, -0.029)
H31: at (-0.025, -1.227, 4.319); force (-0.652, -0.191, -0.278)
H32: at (1.369, -0.813, 5.208); force (0.102, 0.233, -0.076)
H33: at (0.471, 0.485, 4.403); force (-0.085, -0.195, 0.009)
H34: at (-0.578, 1.300, -0.510); force (0.132, -1.076, -0.667)

CC(=O)O[C@H](CBr)C(F)(F)F

Energy above the relaxed shape: 1.544 eV

C1: at (2.741, -0.015, 0.436); force (-0.037, -0.008, 0.021)
C2: at (1.519, 0.064, -0.421); force (0.116, -0.057, -0.159)
O3: at (1.487, 0.229, -1.607); force (-0.045, 0.048, 0.099)
O4: at (0.399, -0.063, 0.353); force (-0.187, 0.105, 0.054)
C5: at (-0.844, 0.076, -0.308); force (0.916, -0.644, -0.481)
C6: at (-1.695, 1.072, 0.444); force (-0.185, -0.034, 0.090)
Br7: at (-0.904, 2.833, 0.330); force (-0.004, -0.089, -0.026)
C8: at (-1.505, -1.295, -0.327); force (0.442, -1.975, -0.769)
F9: at (-2.672, -1.233, -0.977); force (1.326, -0.628, 0.128)
F10: at (-0.506, -2.456, -1.129); force (-3.024, 3.496, 2.439)
F11: at (-1.751, -1.748, 0.903); force (0.657, -0.236, -1.346)
H12: at (3.618, -0.098, -0.196); force (0.006, 0.000, -0.010)
H13: at (2.671, -0.862, 1.113); force (0.001, 0.001, -0.016)
H14: at (2.803, 0.890, 1.037); force (0.003, -0.001, 0.003)
H15: at (-0.689, 0.378, -1.343); force (0.015, 0.015, -0.032)
H16: at (-2.688, 1.142, 0.012); force (-0.005, 0.007, 0.005)
H17: at (-1.755, 0.820, 1.497); force (0.003, 0.000, 0.002)

CC(C)CN(C)/C=C\C(N)=O

Energy above the relaxed shape: 1.613 eV

C1: at (0.841, 2.270, -0.806); force (4.051, -1.897, 1.649)
C2: at (1.871, 1.358, 0.104); force (-3.894, 0.267, 1.155)
C3: at (1.480, 1.598, 1.633); force (-0.626, -2.921, -2.004)
C4: at (1.763, -0.177, -0.252); force (2.981, 1.836, -0.701)
N5: at (0.515, -0.799, -0.170); force (-0.765, -0.628, 1.479)
C6: at (0.166, -1.508, 1.094); force (1.166, 4.146, 0.348)
C7: at (-0.313, -0.739, -1.230); force (3.541, -0.277, -0.119)
C8: at (-1.545, -1.064, -1.343); force (-7.282, -0.805, 1.751)
C9: at (-2.624, -0.963, -0.203); force (2.946, -0.487, -1.145)
N10: at (-3.837, -1.574, -0.420); force (1.751, 0.117, -2.258)
O11: at (-2.316, -0.361, 0.811); force (-1.086, 0.163, 0.203)
H12: at (1.181, 2.098, -1.780); force (0.077, -0.145, -1.798)
H13: at (-0.105, 1.905, -0.659); force (-2.425, -0.489, 0.337)
H14: at (0.997, 3.292, -0.590); force (-0.190, 1.042, 0.484)
H15: at (2.859, 1.664, -0.085); force (1.346, 0.395, -0.218)
H16: at (2.120, 0.931, 2.226); force (-0.181, 0.253, 0.162)
H17: at (1.677, 2.599, 1.879); force (-0.243, 1.315, 0.582)
H18: at (0.392, 1.225, 1.751); force (1.665, 1.111, 0.051)
H19: at (2.128, -0.166, -1.315); force (-0.352, -0.537, 0.653)
H20: at (2.558, -0.706, 0.366); force (-1.091, 0.403, -0.662)
H21: at (-0.402, -0.793, 1.776); force (0.464, -1.477, -0.834)
H22: at (-0.307, -2.386, 0.865); force (-1.655, -1.996, -0.459)
H23: at (1.118, -1.735, 1.550); force (0.260, -0.138, 0.233)
H24: at (0.165, -0.643, -2.180); force (0.880, 0.418, -0.437)
H25: at (-2.016, -1.230, -2.285); force (0.193, 0.129, -0.779)
H26: at (-3.851, -2.340, -1.087); force (-0.025, 0.447, 0.340)
H27: at (-4.376, -1.674, 0.366); force (-1.508, -0.246, 1.988)

C=C(/C=C/c1cccs1)C(=O)OC

Energy above the relaxed shape: 2.030 eV

C1: at (2.668, -0.052, 1.114); force (11.386, 0.426, 2.042)
C2: at (1.459, -0.046, 1.062); force (-9.691, 0.209, -6.621)
C3: at (0.894, 0.043, -0.456); force (0.117, 0.089, 4.108)
C4: at (-0.404, 0.055, -0.742); force (-2.201, -0.852, -0.094)
C5: at (-0.888, 0.087, -2.119); force (-0.419, 0.805, -0.056)
C6: at (-2.229, 0.158, -2.515); force (1.231, -0.131, 3.464)
C7: at (-2.300, 0.368, -3.856); force (-7.790, 0.021, -1.289)
C8: at (-1.212, 0.423, -4.524); force (4.496, 0.549, -3.197)
S9: at (0.167, 0.353, -3.518); force (-0.470, -0.614, 1.141)
C10: at (0.523, -0.233, 2.126); force (-0.471, -0.615, 1.143)
O11: at (-0.630, -0.565, 2.075); force (-0.548, 0.037, -0.289)
O12: at (1.172, -0.069, 3.258); force (-0.119, 0.151, 2.537)
C13: at (0.386, -0.311, 4.463); force (0.916, -2.573, -0.314)
H14: at (3.358, 0.109, 0.277); force (-0.675, -0.238, 0.048)
H15: at (3.232, -0.112, 2.064); force (-0.534, -0.102, -0.492)
H16: at (1.668, 0.165, -1.182); force (0.271, -0.030, -0.422)
H17: at (-1.278, -0.100, 0.011); force (2.130, 0.412, -1.163)
H18: at (-3.091, 0.159, -1.796); force (1.086, -0.165, -0.872)
H19: at (-3.347, 0.450, -4.347); force (1.967, -0.159, 0.627)
H20: at (-1.047, 0.519, -5.592); force (-0.235, 0.060, 0.261)
H21: at (1.038, -0.149, 5.310); force (0.301, 0.140, -0.109)
H22: at (0.030, -1.403, 4.509); force (0.479, 1.661, -0.310)
H23: at (-0.436, 0.330, 4.521); force (-1.230, 0.920, -0.145)

CS(=O)(=O)O

Energy above the relaxed shape: 4.826 eV

C1: at (0.894, -0.251, 0.817); force (0.118, 7.172, -3.919)
S2: at (-0.314, 0.383, -0.514); force (-0.285, 0.188, -3.034)
O3: at (0.253, 1.019, -1.735); force (-0.578, -2.562, 3.276)
O4: at (-1.301, 1.138, 0.168); force (-0.454, 0.374, 0.866)
O5: at (-1.228, -1.023, -0.962); force (27.590, -3.830, -19.408)
H6: at (1.324, 0.867, 0.979); force (-0.525, -2.575, -0.102)
H7: at (0.277, -0.409, 1.596); force (-1.545, -1.873, 2.511)
H8: at (1.535, -0.725, 0.175); force (1.770, -2.341, -0.199)
H9: at (-1.777, -0.893, -0.527); force (-26.091, 5.446, 20.009)